# Bonds broken and formed, calculated (gas phase, 298.15 K, bond dissociation enthalpies in kJ/mol, ±2 kJ/mol)

C=Cc1cccc(CC)c1 + OO (hydrogen peroxide) -> O (water) + C=Cc1cccc(C(C)O)c1; broken H-C in C=Cc1cccc(CC)c1 365, O-O in OO (hydrogen peroxide) 210; formed H-O in O (water) 496, C-O in C=Cc1cccc(C(C)O)c1 350; ΔH 575 - 846 = -271 kJ/mol